## Conformers (calculated, isolated molecules, atoms numbered as in the SMILES, hydrogens last, ±0.4 kJ/mol)

### CC(=O)O[C@H]1C(=O)OC[C@H]1[C@@H]1CO1

{"conformer": "1", "shape": "C1-C2-O4-C5 173°; C2-O4-C5-C6 168°; C9-C10-C11-C12 -101°", "relative_energy_kj_per_mol": 0.00}
{"conformer": "2", "shape": "C1-C2-O4-C5 -172°; C2-O4-C5-C6 93°; C9-C10-C11-C12 23°", "relative_energy_kj_per_mol": 0.51}
{"conformer": "3", "shape": "C1-C2-O4-C5 -180°; C2-O4-C5-C6 159°; C9-C10-C11-C12 40°", "relative_energy_kj_per_mol": 5.50}
{"conformer": "4", "shape": "C1-C2-O4-C5 176°; C2-O4-C5-C6 -50°; C9-C10-C11-C12 -96°", "relative_energy_kj_per_mol": 6.08}

### CC(=O)O[C@H]1C(=O)OC[C@@H]1[C@H]1CO1

{"conformer": "1", "shape": "C1-C2-O4-C5 174°; C2-O4-C5-C6 -53°; C9-C10-C11-C12 -139°", "relative_energy_kj_per_mol": 0.00}
{"conformer": "2", "shape": "C1-C2-O4-C5 176°; C2-O4-C5-C6 -54°; C9-C10-C11-C12 -31°", "relative_energy_kj_per_mol": 3.23}
{"conformer": "3", "shape": "C1-C2-O4-C5 178°; C2-O4-C5-C6 147°; C9-C10-C11-C12 92°", "relative_energy_kj_per_mol": 4.33}
{"conformer": "4", "shape": "C1-C2-O4-C5 176°; C2-O4-C5-C6 145°; C9-C10-C11-C12 95°", "relative_energy_kj_per_mol": 4.34}
{"conformer": "5", "shape": "C1-C2-O4-C5 -173°; C2-O4-C5-C6 95°; C9-C10-C11-C12 -41°", "relative_energy_kj_per_mol": 6.57}

### C=C(CB(O)O)[C@H]1C[C@@H]1N

{"conformer": "1", "shape": "C1-C2-C3-B4 95°; C2-C3-B4-O5 -25°; C3-B4-O5-H15 2°; C3-B4-O6-H16 178°; C1-C2-C7-C8 18°", "relative_energy_kj_per_mol": 0.00}
{"conformer": "2", "shape": "C1-C2-C3-B4 89°; C2-C3-B4-O5 -30°; C3-B4-O5-H15 3°; C3-B4-O6-H16 -3°; C1-C2-C7-C8 -99°", "relative_energy_kj_per_mol": 18.84}
{"conformer": "3", "shape": "C1-C2-C3-B4 120°; C2-C3-B4-O5 -88°; C3-B4-O5-H15 178°; C3-B4-O6-H16 -178°; C1-C2-C7-C8 35°", "relative_energy_kj_per_mol": 22.46}
{"conformer": "4", "shape": "C1-C2-C3-B4 115°; C2-C3-B4-O5 124°; C3-B4-O5-H15 179°; C3-B4-O6-H16 -179°; C1-C2-C7-C8 -90°", "relative_energy_kj_per_mol": 22.61}

### COc1cccc(C(=O)O[C@H]2CCC[C@H]3CCCS[C@H]32)c1

{"conformer": "1", "shape": "C1-O2-C3-C4 180°; C6-C7-C8-O9 -10°; C7-C8-O10-C11 176°; C8-O10-C11-C12 156°", "relative_energy_kj_per_mol": 0.00}
{"conformer": "2", "shape": "C1-O2-C3-C4 -179°; C6-C7-C8-O9 178°; C7-C8-O10-C11 178°; C8-O10-C11-C12 162°", "relative_energy_kj_per_mol": 0.55}
{"conformer": "3", "shape": "C1-O2-C3-C4 0°; C6-C7-C8-O9 -9°; C7-C8-O10-C11 175°; C8-O10-C11-C12 157°", "relative_energy_kj_per_mol": 3.12}
{"conformer": "4", "shape": "C1-O2-C3-C4 0°; C6-C7-C8-O9 171°; C7-C8-O10-C11 177°; C8-O10-C11-C12 157°", "relative_energy_kj_per_mol": 3.16}
{"conformer": "5", "shape": "C1-O2-C3-C4 1°; C6-C7-C8-O9 173°; C7-C8-O10-C11 178°; C8-O10-C11-C12 160°", "relative_energy_kj_per_mol": 3.64}